Tautomeric equilibria (computed, isolated molecules, 298.15 K, from a machine-learned potential, ±1.7 kJ/mol):

| tautomer A | tautomer B | ΔH (A to B) (kJ/mol) | ΔG (A to B) (kJ/mol) |
| --- | --- | --- | --- |
| CSCNCNC(C)=O | C=C(O)NCNCSC | 109.7 | 116.1 |
| CSCNCNC(C)=O | CSCNCN=C(C)O | 50.9 | 55.2 |